Computed conformers (gas phase, atoms numbered as in the SMILES, hydrogens last, from a machine-learned potential, ±0.1 kcal/mol)

**CC#C[C@@H]1COC(=O)[C@@H]1S**

conformer: shape | energy above the lowest (kcal/mol)
1: C7-C9-S10-H18 48° | 0.00
2: C7-C9-S10-H18 -159° | 1.02
3: C7-C9-S10-H18 -64° | 1.88
4: C7-C9-S10-H18 34° | 1.99
5: C7-C9-S10-H18 -51° | 2.26

**CC#C[C@@H]1COC(=O)[C@H]1S**

1: C7-C9-S10-H18 -29° | 0.00
2: C7-C9-S10-H18 -48° | 0.36
3: C7-C9-S10-H18 176° | 0.68
4: C7-C9-S10-H18 45° | 1.85
5: C7-C9-S10-H18 175° | 2.02

**CC#C[C@@H]1COC(=O)[C@@H]1[S@@](C)=O**

1: C7-C9-S10-C11 71° | 0.00
2: C7-C9-S10-C11 55° | 1.20
3: C7-C9-S10-C11 166° | 2.23
4: C7-C9-S10-C11 -27° | 3.59
5: C7-C9-S10-C11 -26° | 4.01

**CC#C[C@@H]1COC(=O)[C@@H]1[S@](C)=O**

1: C7-C9-S10-C11 62° | 0.00
2: C7-C9-S10-C11 -45° | 4.70
3: C7-C9-S10-C11 74° | 4.73
4: C7-C9-S10-C11 -67° | 5.01
5: C7-C9-S10-C11 -169° | 5.30

**CC#C[C@@H]1COC(=O)[C@H]1[S@@](C)=O**

1: C7-C9-S10-C11 -58° | 0.00
2: C7-C9-S10-C11 -57° | 0.00
3: C7-C9-S10-C11 -61° | 1.33
4: C7-C9-S10-C11 45° | 2.19
5: C7-C9-S10-C11 43° | 2.66

**CC#C[C@@H]1COC(=O)[C@H]1[S@](C)=O**

1: C7-C9-S10-C11 -79° | 0.00
2: C7-C9-S10-C11 -172° | 0.35
3: C7-C9-S10-C11 -167° | 0.95
4: C7-C9-S10-C11 -167° | 0.95
5: C7-C9-S10-C11 -78° | 1.08